Bond lengths and angles (computed, isolated molecules, atoms numbered as in the SMILES, hydrogens last)

C#CC[C@H](C=O)/C=C/CC(=O)O

| bond | length (Å) |
| --- | --- |
| C1#C2 | 1.205 |
| C2-C3 | 1.460 |
| C3-C4 | 1.530 |
| C4-C5 | 1.516 |
| C5=O6 | 1.206 |
| C4-C7 | 1.501 |
| C7=C8 | 1.331 |
| C8-C9 | 1.493 |
| C9-C10 | 1.506 |
| C10=O11 | 1.202 |
| C10-O12 | 1.348 |

| angle | value (degrees) |
| --- | --- |
| C1-C2-C3 | 178.5 |
| C2-C3-C4 | 111.8 |
| C3-C4-C5 | 110.8 |
| C3-C4-C7 | 112.7 |
| C5-C4-C7 | 108.2 |
| C4-C5-O6 | 124.3 |
| C4-C7-C8 | 124.2 |
| C7-C8-C9 | 123.4 |
| C8-C9-C10 | 112.4 |
| C9-C10-O11 | 125.9 |
| C9-C10-O12 | 111.2 |
| O11-C10-O12 | 122.8 |

C#CC[C@H](C=O)/C=C\CC(=O)O

| bond | length (Å) |
| --- | --- |
| C1#C2 | 1.206 |
| C2-C3 | 1.461 |
| C3-C4 | 1.531 |
| C4-C5 | 1.517 |
| C5=O6 | 1.207 |
| C4-C7 | 1.502 |
| C7=C8 | 1.333 |
| C8-C9 | 1.501 |
| C9-C10 | 1.510 |
| C10=O11 | 1.203 |
| C10-O12 | 1.346 |

| angle | value (degrees) |
| --- | --- |
| C1-C2-C3 | 178.0 |
| C2-C3-C4 | 111.3 |
| C3-C4-C5 | 111.0 |
| C3-C4-C7 | 112.0 |
| C5-C4-C7 | 107.8 |
| C4-C5-O6 | 123.6 |
| C4-C7-C8 | 126.3 |
| C7-C8-C9 | 125.3 |
| C8-C9-C10 | 113.6 |
| C9-C10-O11 | 125.7 |
| C9-C10-O12 | 111.7 |
| O11-C10-O12 | 122.6 |

C#CC[C@H](C=O)/C=C/F

| bond | length (Å) |
| --- | --- |
| C1#C2 | 1.205 |
| C2-C3 | 1.460 |
| C3-C4 | 1.531 |
| C4-C5 | 1.516 |
| C5=O6 | 1.205 |
| C4-C7 | 1.499 |
| C7=C8 | 1.324 |
| C8-F9 | 1.338 |

| angle | value (degrees) |
| --- | --- |
| C1-C2-C3 | 178.1 |
| C2-C3-C4 | 111.6 |
| C3-C4-C5 | 111.0 |
| C3-C4-C7 | 112.8 |
| C5-C4-C7 | 108.7 |
| C4-C5-O6 | 124.3 |
| C4-C7-C8 | 122.1 |
| C7-C8-F9 | 121.7 |

C#CC[C@H](C=O)/C=C/P(C)C

| bond | length (Å) |
| --- | --- |
| C1#C2 | 1.205 |
| C2-C3 | 1.460 |
| C3-C4 | 1.530 |
| C4-C5 | 1.515 |
| C5=O6 | 1.206 |
| C4-C7 | 1.503 |
| C7=C8 | 1.335 |
| C8-P9 | 1.815 |
| P9-C10 | 1.839 |
| P9-C11 | 1.839 |

| angle | value (degrees) |
| --- | --- |
| C1-C2-C3 | 178.2 |
| C2-C3-C4 | 111.5 |
| C3-C4-C5 | 110.9 |
| C3-C4-C7 | 112.4 |
| C5-C4-C7 | 108.3 |
| C4-C5-O6 | 124.4 |
| C4-C7-C8 | 124.7 |
| C7-C8-P9 | 122.1 |
| C8-P9-C10 | 98.8 |
| C8-P9-C11 | 98.5 |
| C10-P9-C11 | 98.5 |